**Bond dissociation enthalpies (calculated, isolated molecules, 298.15 K, ±2 kJ/mol)**

SCNCc1ccccc1

{"bond": "C-S", "radicals_formed": "[SH] + [CH2]NCc1ccccc1", "bond_dissociation_enthalpy_kj_per_mol": 291.4}
{"bond": "C-N", "radicals_formed": "[NH]CS + [CH2]c1ccccc1", "bond_dissociation_enthalpy_kj_per_mol": 301.5}
{"bond": "C-N", "radicals_formed": "[CH2]S + [NH]Cc1ccccc1", "bond_dissociation_enthalpy_kj_per_mol": 332.4}
{"bond": "C-H", "radicals_formed": "SCN[CH]c1ccccc1 + [H]", "bond_dissociation_enthalpy_kj_per_mol": 342.0}
{"bond": "S-H", "radicals_formed": "[S]CNCc1ccccc1 + [H]", "bond_dissociation_enthalpy_kj_per_mol": 364.5}
{"bond": "C-H", "radicals_formed": "S[CH]NCc1ccccc1 + [H]", "bond_dissociation_enthalpy_kj_per_mol": 379.9}
{"bond": "C-C", "radicals_formed": "[CH2]NCS + [c]1ccccc1", "bond_dissociation_enthalpy_kj_per_mol": 400.7}
{"bond": "N-H", "radicals_formed": "SC[N]Cc1ccccc1 + [H]", "bond_dissociation_enthalpy_kj_per_mol": 407.0}
{"bond": "C-H", "radicals_formed": "SCNCc1c[c]ccc1 + [H]", "bond_dissociation_enthalpy_kj_per_mol": 470.5}
{"bond": "C-H", "radicals_formed": "SCNCc1[c]cccc1 + [H]", "bond_dissociation_enthalpy_kj_per_mol": 471.0}
{"bond": "C-H", "radicals_formed": "SCNCc1cc[c]cc1 + [H]", "bond_dissociation_enthalpy_kj_per_mol": 472.2}

c1ccc(CCNCCc2ccccc2)cc1

{"bond": "C-C", "radicals_formed": "[CH2]c1ccccc1 + [CH2]NCCc1ccccc1", "bond_dissociation_enthalpy_kj_per_mol": 298.9}
{"bond": "C-N", "radicals_formed": "[CH2]Cc1ccccc1 + [NH]CCc1ccccc1", "bond_dissociation_enthalpy_kj_per_mol": 359.0}
{"bond": "C-H", "radicals_formed": "[CH](CNCCc1ccccc1)c1ccccc1 + [H]", "bond_dissociation_enthalpy_kj_per_mol": 378.4}
{"bond": "C-H", "radicals_formed": "[CH](Cc1ccccc1)NCCc1ccccc1 + [H]", "bond_dissociation_enthalpy_kj_per_mol": 388.6}
{"bond": "N-H", "radicals_formed": "c1ccc(CC[N]CCc2ccccc2)cc1 + [H]", "bond_dissociation_enthalpy_kj_per_mol": 396.2}
{"bond": "C-C", "radicals_formed": "[c]1ccccc1 + [CH2]CNCCc1ccccc1", "bond_dissociation_enthalpy_kj_per_mol": 439.0}
{"bond": "C-H", "radicals_formed": "[c]1ccccc1CCNCCc1ccccc1 + [H]", "bond_dissociation_enthalpy_kj_per_mol": 470.8}
{"bond": "C-H", "radicals_formed": "[c]1cccc(CCNCCc2ccccc2)c1 + [H]", "bond_dissociation_enthalpy_kj_per_mol": 471.5}
{"bond": "C-H", "radicals_formed": "[c]1ccc(CCNCCc2ccccc2)cc1 + [H]", "bond_dissociation_enthalpy_kj_per_mol": 471.9}